Enthalpies of isomers (calculated, gas phase, 298.15 K, ±0.008 eV)

C15H28:

{"isomer": "CC(C)[C@@H]1CC[C@H](C(C)C)[C@H](C2CC2)C1", "enthalpy_above_the_lowest_of_these_ev": 0.164}
{"isomer": "CC(C)[C@@H]1CC[C@H](C(C)C)[C@@H](C2CC2)C1", "enthalpy_above_the_lowest_of_these_ev": 0.096}
{"isomer": "CC(C)[C@@H]1CC[C@@H](C(C)C)[C@H](C2CC2)C1", "enthalpy_above_the_lowest_of_these_ev": 0.000}

C6H11BrO:

{"isomer": "C[C@@H]1CCC[C@@]1(O)Br", "enthalpy_above_the_lowest_of_these_ev": 0.021}
{"isomer": "C[C@@H]1CCC[C@]1(O)Br", "enthalpy_above_the_lowest_of_these_ev": 0.000}

C15H22N2O4:

{"isomer": "CC(C)(C)c1cccn1/C=C/[C@@]12COO[C@H]1N[C@@H](CO)O2", "enthalpy_above_the_lowest_of_these_ev": 1.220}
{"isomer": "CC(C)(C)c1cccn1/C=C\\[C@@]12COO[C@@H]1N[C@H](CO)O2", "enthalpy_above_the_lowest_of_these_ev": 0.158}
{"isomer": "CC(C)(C)c1cccn1/C=C\\[C@@]12COO[C@@H]1N[C@@H](CO)O2", "enthalpy_above_the_lowest_of_these_ev": 0.041}
{"isomer": "CC(C)(C)c1cccn1/C=C/[C@@]12COO[C@@H]1N[C@H](CO)O2", "enthalpy_above_the_lowest_of_these_ev": 0.000}

C4H5FO2S:

{"isomer": "O=C1O[C@@H](F)C[C@H]1S", "enthalpy_above_the_lowest_of_these_ev": 0.043}
{"isomer": "O=C1O[C@@H](F)C[C@@H]1S", "enthalpy_above_the_lowest_of_these_ev": 0.000}

C4H9N3O:

{"isomer": "CC(=O)NC/N=C/N", "enthalpy_above_the_lowest_of_these_ev": 0.054}
{"isomer": "CC(=O)NC/N=C\\N", "enthalpy_above_the_lowest_of_these_ev": 0.000}

C5H5BrO3:

{"isomer": "O=C[C@@H](Br)/C=C/C(=O)O", "enthalpy_above_the_lowest_of_these_ev": 0.002}
{"isomer": "O=C[C@@H](Br)/C=C\\C(=O)O", "enthalpy_above_the_lowest_of_these_ev": 0.000}